Calculated geometry of CC(=O)NCN(C)/C=C/CCO, C8H16N2O2 (gas phase, Å, at the energy minimum)

28
CC(=O)NCN(C)/C=C/CCO C8H16N2O2
C -0.972 3.570 -0.520
C -1.563 2.262 -0.986
O -2.762 2.061 -1.027
N -0.652 1.332 -1.397
C -1.046 0.021 -1.877
N -1.023 -1.024 -0.880
C -2.034 -0.916 0.151
C 0.247 -1.399 -0.469
C 0.620 -1.836 0.744
C 2.036 -2.226 1.048
C 2.693 -1.203 1.969
O 2.684 0.094 1.396
H -1.670 4.047 0.160
H -0.009 3.435 -0.029
H -0.830 4.220 -1.383
H 0.325 1.537 -1.288
H -2.056 0.118 -2.263
H -0.374 -0.266 -2.684
H -2.972 -0.610 -0.303
H -2.165 -1.884 0.632
H -1.766 -0.180 0.918
H 0.989 -1.354 -1.261
H -0.097 -1.886 1.554
H 2.610 -2.286 0.122
H 2.077 -3.207 1.528
H 3.737 -1.455 2.141
H 2.181 -1.196 2.937
H 1.789 0.228 1.068

Rotational constants (GHz): 1.364, 0.476, 0.395